Conformers (computed, isolated molecules, atoms numbered as in the SMILES, hydrogens last, from a machine-learned potential, ±0.4 kJ/mol)

**NCN[C@@H]1[C@@H](Cl)[C@@H]1CO**

conformer	shape	relative energy (kJ/mol)
1	H10-N1-C2-N3 170°; N1-C2-N3-C4 -87°; C2-N3-C4-C5 167°; C5-C7-C8-O9 -159°; C7-C8-O9-H20 65°; hydrogen bond O9-H···N1 1.93 Å	0.0
2	H10-N1-C2-N3 -66°; N1-C2-N3-C4 -176°; C2-N3-C4-C5 160°; C5-C7-C8-O9 -27°; C7-C8-O9-H20 -47°; hydrogen bond O9-H···N3 1.96 Å	7.7
3	H10-N1-C2-N3 63°; N1-C2-N3-C4 -55°; C2-N3-C4-C5 -70°; C5-C7-C8-O9 -137°; C7-C8-O9-H20 74°	14.8
4	H10-N1-C2-N3 -59°; N1-C2-N3-C4 -92°; C2-N3-C4-C5 164°; C5-C7-C8-O9 -162°; C7-C8-O9-H20 -68°; hydrogen bond N1-H···O9 2.15 Å	15.5
5	H10-N1-C2-N3 62°; N1-C2-N3-C4 59°; C2-N3-C4-C5 -98°; C5-C7-C8-O9 -138°; C7-C8-O9-H20 53°	17.8

**NCN[C@@H]1[C@H](Cl)[C@@H]1CO**

conformer	shape	relative energy (kJ/mol)
1	H10-N1-C2-N3 -153°; N1-C2-N3-C4 -58°; C2-N3-C4-C5 170°; C5-C7-C8-O9 -157°; C7-C8-O9-H20 64°; hydrogen bond O9-H···N1 1.94 Å	0.0
2	H10-N1-C2-N3 -69°; N1-C2-N3-C4 -177°; C2-N3-C4-C5 -88°; C5-C7-C8-O9 78°; C7-C8-O9-H20 -69°	6.4
3	H10-N1-C2-N3 -48°; N1-C2-N3-C4 -77°; C2-N3-C4-C5 -96°; C5-C7-C8-O9 -137°; C7-C8-O9-H20 57°	7.5
4	H10-N1-C2-N3 51°; N1-C2-N3-C4 -178°; C2-N3-C4-C5 160°; C5-C7-C8-O9 76°; C7-C8-O9-H20 -69°	7.5
5	H10-N1-C2-N3 -173°; N1-C2-N3-C4 69°; C2-N3-C4-C5 145°; C5-C7-C8-O9 73°; C7-C8-O9-H20 -65°	9.8

**CC(=O)OCNc1cccc(S(C)(=O)=O)c1**

conformer	shape	relative energy (kJ/mol)
1	C1-C2-O4-C5 179°; C2-O4-C5-N6 -69°; O4-C5-N6-C7 -63°; C5-N6-C7-C8 169°; C10-C11-S12-C13 86°	0.0
2	C1-C2-O4-C5 -179°; C2-O4-C5-N6 70°; O4-C5-N6-C7 66°; C5-N6-C7-C8 -172°; C10-C11-S12-C13 89°	0.3
3	C1-C2-O4-C5 -178°; C2-O4-C5-N6 70°; O4-C5-N6-C7 63°; C5-N6-C7-C8 12°; C10-C11-S12-C13 88°	1.4
4	C1-C2-O4-C5 -179°; C2-O4-C5-N6 70°; O4-C5-N6-C7 62°; C5-N6-C7-C8 12°; C10-C11-S12-C13 -90°	1.9